Tautomeric equilibria, calculated (gas phase, 298.15 K, ±3 kJ/mol)

tautomer A: tautomer B; ΔH (A to B) (kJ/mol); ΔG (A to B) (kJ/mol); B at equilibrium (%)
COc1ccc(C(CC=O)CC2CCC2)cc1: COc1ccc(C(C=CO)CC2CCC2)cc1; 33; 35; <1
CN(C)N1CCC(F)CC1=O: CN(C)N1CCC(F)C=C1O; 69; 72; <1